## Calculated reaction energies (gas phase, 298.15 K, ±1.8 to 4 kJ/mol)

| reaction | type | ΔH (kJ/mol) |
| --- | --- | --- |
| CC(=O)OC(CCCO)P(C)C = C=CCC(OC(C)=O)P(C)C + O | loss of water | 33.3 |
| CC(=O)OC(CCCO)P(C)C + C = CC(=O)OC(C)P(C)C + CCCO | exchange of groups with methane | 12.2 |
| CC(=O)OC(CCCO)P(C)C = CC(=O)OC(CCC=O)P(C)C + [H][H] | loss of hydrogen from the alcohol | 67.8 |
| CC(=O)OC(CCCO)P(C)C + ClCl = CC(=O)OC(C(Cl)CCO)P(C)C + Cl | chlorination of a saturated carbon | -120.9 |
| CC(=O)OC(CCCO)P(C)C + ClCl = CC(=O)OC(CCC(O)Cl)P(C)C + Cl | chlorination of a saturated carbon | -146.2 |
| CC(=O)OC(CCCO)P(C)C + C = CC(=O)OCP(C)C + CCCCO | exchange of groups with methane | 24.2 |
| CC(=O)OC(CCCO)P(C)C + O = CC(=O)O + CP(C)C(O)CCCO | hydrolysis of the C(=O)-O bond | 13.7 |
| CC(=O)NC(C)CS + C = CC(=O)NC(C)C + CS | exchange of groups with methane | 18.2 |
| CC(=O)NC(C)CS + C = CCNC(C)=O + CCS | exchange of groups with methane | 26.7 |
| CC(=O)NC(C)CS + ClCl = CC(CS)NC(=O)CCl + Cl | chlorination of a saturated carbon | -113.2 |
| CC(=O)NC(C)CS + O = CC(=O)O + CC(N)CS | hydrolysis of the C(=O)-N bond | 21.4 |
| CC(=O)NC(C)CS + ClCl = CC(=O)NC(C)(Cl)CS + Cl | chlorination of a saturated carbon | -131.0 |
| C=CCNCS + C=CC=C = SCNCC1CC=CCC1 | Diels-Alder reaction with 1,3-butadiene | -166.0 |
| C=CCNCS + O = CC(O)CNCS | addition of water to the C=C bond | -58.8 |
| C=CCNCS + Br = SCNCCCBr | addition of hydrogen bromide to the C=C bond | -71.9 |
| C=CCNCS + C = C=C + CCNCS | exchange of groups with methane | 20.5 |
| C=CCNCS + O = OCCCNCS | addition of water to the C=C bond | -38.3 |
| C=CCNCS + Cl = CC(Cl)CNCS | addition of hydrogen chloride to the C=C bond | -72.0 |
| C=CCNCS + [H][H] = CCCNCS | hydrogenation of the C=C bond | -126.2 |
| C=CCNCS + ClCl = C=CCNC(S)Cl + Cl | chlorination of a saturated carbon | -130.2 |
| CC(=O)Oc1nccc(Cc2ccccc2)n1 + ClCl = CC(=O)Oc1nccc(C(Cl)c2ccccc2)n1 + Cl | chlorination of a saturated carbon | -111.9 |
| CC(=O)Oc1nccc(Cc2ccccc2)n1 + ClCl = O=C(CCl)Oc1nccc(Cc2ccccc2)n1 + Cl | chlorination of a saturated carbon | -94.4 |
| CC(=O)Oc1nccc(Cc2ccccc2)n1 + O[N+](=O)[O-] = CC(=O)Oc1nccc(Cc2ccc([N+](=O)[O-])cc2)n1 + O | nitration of the aromatic ring with nitric acid | -129.0 |
| CC(=O)Oc1nccc(Cc2ccccc2)n1 + C = CC + O=COc1nccc(Cc2ccccc2)n1 | exchange of groups with methane | 44.6 |
| CC(=O)Oc1nccc(Cc2ccccc2)n1 + ClCl = CC(=O)Oc1nccc(Cc2ccccc2Cl)n1 + Cl | chlorination of the aromatic ring | -123.0 |
| CC(=O)Oc1nccc(Cc2ccccc2)n1 + O[N+](=O)[O-] = CC(=O)Oc1nc(Cc2ccccc2)cc([N+](=O)[O-])n1 + O | nitration of the aromatic ring with nitric acid | -109.4 |
| CC(=O)Oc1nccc(Cc2ccccc2)n1 + ClCl = CC(=O)Oc1ncc(Cl)c(Cc2ccccc2)n1 + Cl | chlorination of the aromatic ring | -115.4 |
| OC1CCc2onnc21 + ClCl = OC1CC(Cl)c2onnc21 + Cl | chlorination of a saturated carbon | -109.2 |
| OC1CCc2onnc21 + ClCl = OC1(Cl)CCc2onnc21 + Cl | chlorination of a saturated carbon | -135.0 |
| Cc1ccc(Cl)cc1 + O[N+](=O)[O-] = Cc1ccc(Cl)c([N+](=O)[O-])c1 + O | nitration of the aromatic ring with nitric acid | -98.9 |
| Cc1ccc(Cl)cc1 + O[N+](=O)[O-] = Cc1ccc(Cl)cc1[N+](=O)[O-] + O | nitration of the aromatic ring with nitric acid | -114.2 |
| Cc1ccc(Cl)cc1 + ClCl = ClCc1ccc(Cl)cc1 + Cl | chlorination of a saturated carbon | -112.5 |
| Cc1ccc(Cl)cc1 + ClCl = Cc1ccc(Cl)cc1Cl + Cl | chlorination of the aromatic ring | -123.8 |
| Cc1ccc(Cl)cc1 + ClCl = Cc1ccc(Cl)c(Cl)c1 + Cl | chlorination of the aromatic ring | -114.6 |
| C=CC(Br)SC#N + Br = CC(Br)C(Br)SC#N | addition of hydrogen bromide to the C=C bond | -73.5 |
| C=CC(Br)SC#N + ClCl = C=CC(Cl)(Br)SC#N + Cl | chlorination of a saturated carbon | -95.7 |
| C=CC(Br)SC#N + Cl = N#CSC(Br)CCCl | addition of hydrogen chloride to the C=C bond | -65.4 |
| C=CC(Br)SC#N + C=CC=C = N#CSC(Br)C1CC=CCC1 | Diels-Alder reaction with 1,3-butadiene | -172.0 |
| C=CC(Br)SC#N + C = C=C + CC(Br)SC#N | exchange of groups with methane | 16.7 |
| C=CC(Br)SC#N + Cl = C=CC(Cl)SC#N + Br | exchange of bromine for chlorine | 10.0 |
| C=CC(Br)SC#N + C = C=CC + N#CSCBr | exchange of groups with methane | 22.9 |
| C=CC(Br)SC#N + O = C=CC(Br)SC(N)=O | addition of water to the C≡N bond | -103.6 |
| FC(F)(F)N1CCNCC1 + ClCl = FC(F)(F)N1CCNC(Cl)C1 + Cl | chlorination of a saturated carbon | -142.1 |
| FC(F)(F)N1CCNCC1 + ClCl = FC(F)(F)N1CCNCC1Cl + Cl | chlorination of a saturated carbon | -134.0 |
| OB(O)C=COc1ccccc1 + C=CC=C = OB(O)C1CC=CCC1Oc1ccccc1 | Diels-Alder reaction with 1,3-butadiene | -148.2 |
| OB(O)C=COc1ccccc1 + O = OB(O)C(O)COc1ccccc1 | addition of water to the C=C bond | -17.1 |
| OB(O)C=COc1ccccc1 + [H][H] = OB(O)CCOc1ccccc1 | hydrogenation of the C=C bond | -93.4 |
| OB(O)C=COc1ccccc1 + Cl = OB(O)C(Cl)COc1ccccc1 | addition of hydrogen chloride to the C=C bond | -34.6 |
| OB(O)C=COc1ccccc1 + Br = OB(O)C(Br)COc1ccccc1 | addition of hydrogen bromide to the C=C bond | -43.1 |
| OB(O)C=COc1ccccc1 + Br = OB(O)CC(Br)Oc1ccccc1 | addition of hydrogen bromide to the C=C bond | -56.5 |
| OB(O)C=COc1ccccc1 + O[N+](=O)[O-] = O=[N+]([O-])c1cccc(OC=CB(O)O)c1 + O | nitration of the aromatic ring with nitric acid | -122.3 |
| OB(O)C=COc1ccccc1 + ClCl = OB(O)C=COc1ccccc1Cl + Cl | chlorination of the aromatic ring | -115.1 |
| C=COCC=CCO + Br = C=COCCC(Br)CO | addition of hydrogen bromide to the C=C bond | -86.7 |
| C=COCC=CCO + Br = OCC=CCOCCBr | addition of hydrogen bromide to the C=C bond | -51.6 |
| C=COCC=CCO + C=CC=C = OCC=CCOC1CC=CCC1 | Diels-Alder reaction with 1,3-butadiene | -155.6 |
| C=COCC=CCO + Cl = C=COCC(Cl)CCO | addition of hydrogen chloride to the C=C bond | -63.9 |
| C=COCC=CCO + C = C=COCC=CC + CO | exchange of groups with methane | 19.6 |
| C=COCC=CCO + C = C=COC + CC=CCO | exchange of groups with methane | 15.4 |
| C=COCC=CCO + O = CC(O)OCC=CCO | addition of water to the C=C bond | -68.2 |
| C=COCC=CCO + BrBr = OCC=CCOC(Br)CBr | addition of bromine to the C=C bond | -116.3 |
| CC(C)C(Nc1nccnn1)c1ccccc1 + ClCl = CC(C)C(Nc1nccnn1)c1ccc(Cl)cc1 + Cl | chlorination of the aromatic ring | -123.5 |
| CC(C)C(Nc1nccnn1)c1ccccc1 + C = CC(Nc1nccnn1)c1ccccc1 + CCC | exchange of groups with methane | 18.0 |
| CC(C)C(Nc1nccnn1)c1ccccc1 + O[N+](=O)[O-] = CC(C)C(Nc1nccnn1)c1ccccc1[N+](=O)[O-] + O | nitration of the aromatic ring with nitric acid | -119.9 |
| CC(C)C(Nc1nccnn1)c1ccccc1 + ClCl = CC(CCl)C(Nc1nccnn1)c1ccccc1 + Cl | chlorination of a saturated carbon | -120.1 |
| CC(C)C(Nc1nccnn1)c1ccccc1 + ClCl = CC(C)C(Nc1nccnn1)c1ccccc1Cl + Cl | chlorination of the aromatic ring | -123.8 |
| CC(C)C(Nc1nccnn1)c1ccccc1 + O[N+](=O)[O-] = CC(C)C(Nc1nccnn1)c1ccc([N+](=O)[O-])cc1 + O | nitration of the aromatic ring with nitric acid | -129.4 |
| CC(C)C(Nc1nccnn1)c1ccccc1 + ClCl = CC(C)C(Cl)(Nc1nccnn1)c1ccccc1 + Cl | chlorination of a saturated carbon | -120.0 |
| O=CCNC(=O)CCO + NO = O=C(CCO)NCC=NO + O | oxime formation | -47.0 |
| O=CCNC(=O)CCO + O = O=C(CCO)NCC(O)O | hydration of the carbonyl group | -34.9 |
| O=CCNC(=O)CCO = C=CC(=O)NCC=O + O | loss of water | 44.9 |
| O=CCNC(=O)CCO + O = NCC=O + O=C(O)CCO | hydrolysis of the C(=O)-N bond | 27.9 |
| O=CCNC(=O)CCO + C = CCC(=O)NCC=O + CO | exchange of groups with methane | 34.5 |
| O=CCNC(=O)CCO + CO = COC(O)CNC(=O)CCO | addition of methanol to the carbonyl group | -43.6 |
| O=CCNC(=O)CCO = O=CCNC(=O)CC=O + [H][H] | loss of hydrogen from the alcohol | 85.5 |
| O=CCNC(=O)CCO + CN = CN=CCNC(=O)CCO + O | imine formation with methylamine | -27.0 |